Bonds broken and formed, calculated (gas phase, 298.15 K, bond dissociation enthalpies in kJ/mol, from a machine-learned potential, ±2 kJ/mol)

NCC(CO)CCc1ccccc1 + hydrogen, [H][H] → ammonia, N + CC(CO)CCc1ccccc1
Broken: N-C in NCC(CO)CCc1ccccc1 364, H-H in hydrogen, [H][H] 435
Formed: N-H in ammonia, N 449, C-H in CC(CO)CCc1ccccc1 423
ΔH = 799 - 872 = -73 kJ/mol

NCC(Cc1ccc(N)cc1)C(F)F + methane, C → CCc1ccc(N)cc1 + NCCC(F)F
Broken: C-C in NCC(Cc1ccc(N)cc1)C(F)F 327, C-H in methane, C 438
Formed: C-C in CCc1ccc(N)cc1 319, C-H in NCCC(F)F 427
ΔH = 765 - 746 = 19 kJ/mol